**Enthalpies of isomers, computed (gas phase, 298.15 K)**

**C12H22N2OSSi (±0.012 eV)**

isomer	ΔH relative to the lowest isomer listed (eV)
CNC[Si](C)(C)[C@H]1C[C@H](NO)Cc2cscc21	0.000
CNC[Si](C)(C)[C@H]1C[C@@H](NO)Cc2cscc21	0.007

**C8H13N3O (±0.02 eV)**

isomer	ΔH relative to the lowest isomer listed (eV)
CC(C)(C)NC(=O)c1ncc[nH]1	0.000
CC(C)(CC(N)=O)c1c[nH]cn1	0.042
Cc1nc(CO)cnc1N(C)C	1.531
CC(C)(C)c1nc(/C=N\O)c[nH]1	2.063

**C16H32N2O4S (±0.04 eV)**

isomer	ΔH relative to the lowest isomer listed (eV)
CN(C)[C@H]1CCOC[C@H]1NS(=O)(=O)[C@@H]1CCC[C@H](CCO)CC1	0.000
CO[C@H]1CCC[C@H]2CC[C@@](N(C)C)(S(N)(=O)=O)[C@@H](CCO)C[C@@H]21	0.128

**C12H14NP (±0.03 eV)**

isomer	ΔH relative to the lowest isomer listed (eV)
CP(C)c1ccc2ccccc2c1N	0.000
C/C(=C\P(C)C)c1ccc(C#N)cc1	1.038
CP(C)[C@H]1C[C@@H]1c1ccc(C#N)cc1	1.402
N#Cc1ccc([P@H]CC2CCC2)cc1	1.736

**C7H14N2O4S (±0.01 eV)**

isomer	ΔH relative to the lowest isomer listed (eV)
C[C@H]1NCC[C@@H]([N+](=O)[O-])[C@@H]1S(C)(=O)=O	0.000
C[C@H]1NCC[C@H]([N+](=O)[O-])[C@H]1S(C)(=O)=O	0.005
C[C@H]1NCC[C@@H]([N+](=O)[O-])[C@H]1S(C)(=O)=O	0.065
C[C@H]1NCC[C@H]([N+](=O)[O-])[C@@H]1S(C)(=O)=O	0.067

**C7H10F3NO2S (±0.01 eV)**

isomer	ΔH relative to the lowest isomer listed (eV)
C=C[C@H](N/C=C\OC(F)(F)F)[S@@](C)=O	0.000
C=C[C@H](N/C=C\OC(F)(F)F)[S@](C)=O	0.025
C=C[C@H](N/C=C/OC(F)(F)F)[S@@](C)=O	0.027
C=C[C@H](N/C=C/OC(F)(F)F)[S@](C)=O	0.063

**C12H20N2O2Si (±0.03 eV)**

isomer	ΔH relative to the lowest isomer listed (eV)
C[Si](C)(C)[C@H](N)C(=O)NCOc1ccccc1	0.000
COC(=O)c1cccc(N(C)N)c1[Si](C)(C)C	1.331
C[Si](C)(C)[C@H](CN)Cc1ccc([N+](=O)[O-])cc1	2.875

**C5H8N2O (±0.008 eV)**

isomer	ΔH relative to the lowest isomer listed (eV)
CC(=O)/N=C/C=C\N	0.000
CC(=O)/N=C/C=C/N	0.193
CC(=O)/N=C\C=C\N	0.278
CC(=O)/N=C\C=C/N	0.341